Computed conformers (isolated molecules, atoms numbered as in the SMILES, hydrogens last, machine-learned potential, ±0.1 kcal/mol)

**C#CCC[C@H](CO)S(C)(=O)=O**

conformer: shape | energy above the lowest (kcal/mol)
1: C2-C3-C4-C5 55°; C3-C4-C5-C6 -175°; C4-C5-C6-O7 164°; C5-C6-O7-H20 67°; C4-C5-S8-C9 -94°; hydrogen bond O7-H···O11 2.00 Å | 0.00
2: C2-C3-C4-C5 55°; C3-C4-C5-C6 -173°; C4-C5-C6-O7 -63°; C5-C6-O7-H20 -78°; C4-C5-S8-C9 -102°; hydrogen bond O7-H···O11 2.29 Å | 1.12
3: C2-C3-C4-C5 -55°; C3-C4-C5-C6 -56°; C4-C5-C6-O7 -51°; C5-C6-O7-H20 -178°; C4-C5-S8-C9 58° | 1.48
4: C2-C3-C4-C5 177°; C3-C4-C5-C6 -80°; C4-C5-C6-O7 163°; C5-C6-O7-H20 56°; C4-C5-S8-C9 54°; hydrogen bond O7-H···O11 2.00 Å | 1.61
5: C2-C3-C4-C5 62°; C3-C4-C5-C6 -150°; C4-C5-C6-O7 -54°; C5-C6-O7-H20 178°; C4-C5-S8-C9 61° | 2.47

**C#CCC[C@H](CO)[N+](=O)[O-]**

1: C2-C3-C4-C5 -55°; C3-C4-C5-C6 -61°; C4-C5-C6-O7 -178°; C5-C6-O7-H19 74°; C4-C5-N8-O9 -72°; hydrogen bond O7-H···O10 2.21 Å | 0.00
2: C2-C3-C4-C5 176°; C3-C4-C5-C6 -175°; C4-C5-C6-O7 -176°; C5-C6-O7-H19 79°; C4-C5-N8-O9 -89° | 0.18
3: C2-C3-C4-C5 179°; C3-C4-C5-C6 64°; C4-C5-C6-O7 175°; C5-C6-O7-H19 75°; C4-C5-N8-O9 -64°; hydrogen bond O7-H···O10 2.25 Å | 0.56
4: C2-C3-C4-C5 67°; C3-C4-C5-C6 -84°; C4-C5-C6-O7 -49°; C5-C6-O7-H19 -69°; C4-C5-N8-O9 106°; hydrogen bond O7-H···O9 2.16 Å | 1.21
5: C2-C3-C4-C5 176°; C3-C4-C5-C6 178°; C4-C5-C6-O7 177°; C5-C6-O7-H19 160°; C4-C5-N8-O9 -108° | 1.27

19
C#CCC[C@H](CO)[N+](=O)[O-] conformer 1, 0.00 kcal/mol
C 0.66 -0.60 3.07
C 0.52 -1.13 2.00
C 0.35 -1.72 0.67
C 0.79 -0.78 -0.45
C 0.09 0.58 -0.39
C -1.41 0.51 -0.53
O -2.02 1.77 -0.52
N 0.68 1.41 -1.50
O 1.82 1.80 -1.34
O -0.01 1.63 -2.49
H 0.79 -0.15 4.03
H -0.70 -2.01 0.54
H 0.93 -2.64 0.61
H 0.57 -1.25 -1.41
H 1.86 -0.61 -0.39
H 0.37 1.11 0.52
H -1.68 -0.06 -1.42
H -1.80 -0.03 0.34
H -1.83 2.18 -1.36

19
C#CCC[C@H](CO)[N+](=O)[O-] conformer 2, 0.18 kcal/mol
C -2.31 2.33 2.32
C -1.40 1.60 1.99
C -0.32 0.72 1.55
C -0.38 0.50 0.04
C 0.77 -0.34 -0.51
C 0.72 -0.43 -2.02
O 1.72 -1.27 -2.54
N 0.68 -1.72 0.08
O 1.27 -1.91 1.13
O 0.01 -2.55 -0.52
H -3.10 2.97 2.62
H -0.39 -0.22 2.08
H 0.64 1.17 1.82
H -0.35 1.46 -0.47
H -1.33 0.03 -0.23
H 1.73 0.04 -0.18
H 0.90 0.57 -2.42
H -0.28 -0.75 -2.34
H 1.43 -2.18 -2.42

19
C#CCC[C@H](CO)[N+](=O)[O-] conformer 3, 0.56 kcal/mol
C 1.75 -2.74 2.18
C 1.36 -1.99 1.32
C 0.86 -1.07 0.31
C -0.10 -0.05 0.92
C -0.64 0.98 -0.06
C -1.50 0.40 -1.17
O -2.07 1.40 -1.98
N 0.54 1.72 -0.65
O 1.20 2.39 0.13
O 0.77 1.61 -1.84
H 2.11 -3.40 2.93
H 0.38 -1.63 -0.49
H 1.71 -0.55 -0.15
H 0.40 0.47 1.74
H -0.96 -0.58 1.36
H -1.20 1.75 0.47
H -2.33 -0.13 -0.70
H -0.93 -0.31 -1.77
H -1.37 1.74 -2.55

19
C#CCC[C@H](CO)[N+](=O)[O-] conformer 4, 1.21 kcal/mol
C -1.82 -2.39 0.90
C -1.35 -1.86 -0.07
C -0.79 -1.21 -1.25
C -0.34 0.24 -1.05
C 0.86 0.37 -0.11
C 0.54 0.38 1.37
O -0.50 1.27 1.72
N 1.59 1.64 -0.49
O 1.48 2.61 0.25
O 2.22 1.63 -1.53
H -2.24 -2.86 1.76
H 0.04 -1.80 -1.63
H -1.56 -1.21 -2.04
H -1.16 0.84 -0.65
H -0.06 0.64 -2.02
H 1.59 -0.41 -0.33
H 0.19 -0.62 1.64
H 1.45 0.59 1.93
H -0.15 2.15 1.58

**C#CCC[C@H](CO)[Si](C)(C)C**

1: C2-C3-C4-C5 -52°; C3-C4-C5-C6 -63°; C4-C5-C6-O7 64°; C5-C6-O7-H20 46°; C4-C5-Si8-C9 -176° | 0.00
2: C2-C3-C4-C5 58°; C3-C4-C5-C6 -172°; C4-C5-C6-O7 -71°; C5-C6-O7-H20 71°; C4-C5-Si8-C9 36° | 0.27
3: C2-C3-C4-C5 -58°; C3-C4-C5-C6 -61°; C4-C5-C6-O7 -70°; C5-C6-O7-H20 68°; C4-C5-Si8-C9 44° | 0.34
4: C2-C3-C4-C5 -65°; C3-C4-C5-C6 -90°; C4-C5-C6-O7 57°; C5-C6-O7-H20 -179°; C4-C5-Si8-C9 55° | 0.58
5: C2-C3-C4-C5 -176°; C3-C4-C5-C6 -63°; C4-C5-C6-O7 74°; C5-C6-O7-H20 174°; C4-C5-Si8-C9 -170° | 1.20

**C=C(C)[C@H](C)CO**

1: C1-C2-C4-C5 -136°; C2-C4-C6-O7 -60°; C4-C6-O7-H19 45° | 0.00
2: C1-C2-C4-C5 22°; C2-C4-C6-O7 -170°; C4-C6-O7-H19 -68° | 1.97
3: C1-C2-C4-C5 -105°; C2-C4-C6-O7 -56°; C4-C6-O7-H19 -178° | 2.12
4: C1-C2-C4-C5 -134°; C2-C4-C6-O7 67°; C4-C6-O7-H19 178° | 2.48

19
C=C(C)[C@H](C)CO conformer 1, 0.00 kcal/mol
C 0.57 1.36 1.51
C 0.13 0.81 0.37
C -0.84 1.54 -0.53
C 0.55 -0.58 -0.03
C 0.94 -0.69 -1.50
C -0.57 -1.57 0.28
O -0.90 -1.61 1.65
H 0.25 2.34 1.82
H 1.27 0.83 2.14
H -1.71 0.93 -0.74
H -1.17 2.46 -0.07
H -0.37 1.78 -1.48
H 1.40 -0.86 0.59
H 1.33 -1.68 -1.72
H 0.08 -0.51 -2.16
H 1.71 0.04 -1.76
H -1.46 -1.33 -0.33
H -0.26 -2.58 0.01
H -0.95 -0.70 1.96

19
C=C(C)[C@H](C)CO conformer 2, 1.97 kcal/mol
C 1.79 0.21 -0.93
C 0.99 -0.32 -0.00
C 1.55 -1.02 1.20
C -0.52 -0.25 -0.07
C -1.06 -0.01 -1.48
C -1.02 0.83 0.88
O -2.43 0.82 1.05
H 2.87 0.16 -0.82
H 1.41 0.71 -1.81
H 1.22 -2.06 1.22
H 2.64 -1.01 1.19
H 1.21 -0.56 2.13
H -0.91 -1.20 0.30
H -0.80 0.98 -1.84
H -0.67 -0.74 -2.18
H -2.15 -0.10 -1.48
H -0.67 1.81 0.52
H -0.61 0.68 1.88
H -2.83 1.10 0.22

19
C=C(C)[C@H](C)CO conformer 3, 2.12 kcal/mol
C 0.37 0.60 -2.11
C 0.22 -0.06 -0.96
C 0.25 -1.56 -0.91
C 0.04 0.69 0.34
C 1.32 0.65 1.18
C -1.11 0.15 1.17
O -2.29 0.20 0.38
H 0.32 1.68 -2.14
H 0.53 0.08 -3.04
H 0.50 -1.97 -1.88
H -0.73 -1.94 -0.61
H 0.98 -1.92 -0.18
H -0.19 1.73 0.10
H 1.59 -0.37 1.44
H 1.19 1.21 2.11
H 2.15 1.09 0.63
H -0.90 -0.88 1.48
H -1.22 0.75 2.07
H -3.03 -0.11 0.91

19
C=C(C)[C@H](C)CO conformer 4, 2.48 kcal/mol
C 0.71 -0.71 -2.03
C 0.40 -0.61 -0.73
C 0.22 -1.84 0.12
C 0.24 0.75 -0.08
C 0.96 0.86 1.26
C -1.22 1.15 0.05
O -1.88 0.30 0.98
H 0.82 -1.67 -2.51
H 0.87 0.18 -2.63
H 0.30 -2.74 -0.48
H -0.75 -1.82 0.61
H 0.97 -1.88 0.91
H 0.68 1.48 -0.77
H 0.93 1.89 1.62
H 0.49 0.22 2.01
H 2.01 0.57 1.16
H -1.70 1.09 -0.93
H -1.27 2.19 0.39
H -2.78 0.60 1.07

**C=C(C)[C@H](CO)CCOC**

1: C1-C2-C4-C5 97°; C2-C4-C5-O6 -68°; C4-C5-O6-H19 53°; C2-C4-C7-C8 -177°; C4-C7-C8-O9 54° | 0.00
2: C1-C2-C4-C5 10°; C2-C4-C5-O6 -63°; C4-C5-O6-H19 -54°; C2-C4-C7-C8 55°; C4-C7-C8-O9 79°; hydrogen bond O6-H···O9 1.80 Å | 0.04
3: C1-C2-C4-C5 29°; C2-C4-C5-O6 -77°; C4-C5-O6-H19 -77°; C2-C4-C7-C8 -176°; C4-C7-C8-O9 -78°; hydrogen bond O6-H···O9 1.98 Å | 0.09
4: C1-C2-C4-C5 110°; C2-C4-C5-O6 -74°; C4-C5-O6-H19 -78°; C2-C4-C7-C8 180°; C4-C7-C8-O9 -81°; hydrogen bond O6-H···O9 2.02 Å | 0.43
5: C1-C2-C4-C5 -105°; C2-C4-C5-O6 60°; C4-C5-O6-H19 -43°; C2-C4-C7-C8 -61°; C4-C7-C8-O9 -56° | 0.86

**C=C(C)[C@H](CO)CCc1ccccc1**

1: C1-C2-C4-C5 -103°; C2-C4-C5-O6 61°; C4-C5-O6-H23 -45°; C2-C4-C7-C8 -61°; C4-C7-C8-C9 -179° | 0.00
2: C1-C2-C4-C5 -104°; C2-C4-C5-O6 58°; C4-C5-O6-H23 -43°; C2-C4-C7-C8 -65°; C4-C7-C8-C9 83° | 0.89
3: C1-C2-C4-C5 -103°; C2-C4-C5-O6 60°; C4-C5-O6-H23 -44°; C2-C4-C7-C8 -167°; C4-C7-C8-C9 177° | 1.11
4: C1-C2-C4-C5 31°; C2-C4-C5-O6 58°; C4-C5-O6-H23 -54°; C2-C4-C7-C8 -166°; C4-C7-C8-C9 62° | 1.17
5: C1-C2-C4-C5 -111°; C2-C4-C5-O6 172°; C4-C5-O6-H23 72°; C2-C4-C7-C8 -56°; C4-C7-C8-C9 -178° | 1.98